# Electron affinities of radicals, computed (gas phase, 298.15 K, ±0.5 kcal/mol)

| radical | anion | electron affinity (kcal/mol) |
| --- | --- | --- |
| [O]Cc1ccncc1Cc1ccccc1 | [O-]Cc1ccncc1Cc1ccccc1 | 59.6 |
| [CH2]C(=O)c1ccc(O)cc1Br | [CH2-]C(=O)c1ccc(O)cc1Br | 49.2 |
| CC(=O)c1ccc([O])cc1Br | CC(=O)c1ccc([O-])cc1Br | 73.3 |
| C=CC([N]C=CP(C)C)c1ccc(C)cc1 | C=CC([N-]C=CP(C)C)c1ccc(C)cc1 | 45.4 |
| [C]#CCC[SiH3] | [C-]#CCC[SiH3] | 70.0 |
| COC(=O)C1=NC(OC)=C[N]1 | COC(=O)c1nc(OC)c[n-]1 | 63.1 |
| N#C[C]1CCCC(F)O1 | N#C[C-]1CCCC(F)O1 | 33.1 |
| CCC([O])C(C)O | CCC([O-])C(C)O | 58.7 |
| CCC(O)C(C)[O] | CCC(O)C(C)[O-] | 58.1 |
| CO[CH]C(=O)CO | CO[CH-]C(=O)CO | 40.9 |
| COCC(=O)[CH]O | COCC(=O)[CH-]O | 36.2 |
| COCC(=O)C[O] | COCC(=O)C[O-] | 56.6 |